# Geometry, computed (gas phase, Å, at the energy minimum)

## C#C/C=C\CC(F)(F)F, C6H5F3

Rotational constants (GHz): 3.205, 0.906, 0.818

14
C#C/C=C\CC(F)(F)F
H -1.50 -0.43 -1.39
C -1.28 1.25 0.89
C -0.73 -0.13 0.65
H 0.56 -0.98 -2.46
C 2.89 -0.86 -0.20
H -1.41 -0.83 1.14
F -0.48 2.20 0.40
F -1.43 1.49 2.19
C 0.56 -0.76 -1.41
H 3.84 -0.90 0.27
H 0.24 -0.19 1.15
C 1.82 -0.81 -0.74
F -2.48 1.41 0.31
C -0.60 -0.45 -0.80

## C#C[C@H]1CN[C@H](CN)[C@@H](C)C1, C9H16N2

Rotational constants (GHz): 2.124, 0.667, 0.558

27
C#C[C@H]1CN[C@H](CN)[C@@H](C)C1
H -0.23 -2.82 -1.07
H 1.55 0.50 -1.26
H -0.31 2.73 1.13
C 1.24 1.27 0.72
H -3.13 -0.41 -0.50
C 3.21 3.05 0.55
H -0.04 2.40 -0.57
N -2.36 -1.57 1.03
C -0.11 1.94 0.41
H -2.24 -1.80 -1.10
H 1.20 0.87 1.74
C 1.45 0.10 -0.25
C -2.26 -1.03 -0.33
C 0.29 -0.88 -0.19
H 0.48 -1.66 -2.20
H -1.00 0.23 -1.49
C -1.03 -0.14 -0.46
N -1.23 1.01 0.41
H 2.39 -0.41 -0.02
H -3.29 -1.90 1.21
H 1.50 -2.47 -1.01
H 0.24 -1.28 0.83
C 0.52 -2.03 -1.17
H -1.42 0.67 1.34
H 3.99 3.77 0.48
C 2.33 2.24 0.65
H -1.75 -2.37 1.14